## Isomers, computed (isolated molecules, 298.15 K)

### C6H10O4 (±0.5 kcal/mol)

{"isomer": "COC(=O)[C@@H](CO)CC=O", "delta_h_relative_to_the_lowest_isomer_listed_kcal_per_mol": 15.2}
{"isomer": "COC(=O)CCC(=O)OC", "delta_h_relative_to_the_lowest_isomer_listed_kcal_per_mol": 0.0}

### C8H12N2 (±0.2 kcal/mol)

{"isomer": "C=CCC/C(CC#N)=N/C", "delta_h_relative_to_the_lowest_isomer_listed_kcal_per_mol": 0.6}
{"isomer": "C=CCC/C(CC#N)=N\\C", "delta_h_relative_to_the_lowest_isomer_listed_kcal_per_mol": 0.0}